Vibrations of O=C(O)c1cccc([C@H](O)c2nc3cc4ccccc4cc3[nH]2)c1, C19H14N2O3, computed (gas phase, harmonic):

Vibrational wavenumbers, cm⁻¹: 16, 22, 31, 54, 73, 127, 144, 152, 156, 174, 229, 254, 276, 316, 320, 336, 378, 399, 416, 427, 431, 447, 469, 480, 507, 514, 555, 559, 598, 621, 623, 631, 640, 676, 708, 747, 753, 756, 766, 773, 774, 785, 820, 842, 847, 872, 881, 896, 907, 927, 946, 961, 971, 992, 1012, 1016, 1025, 1033, 1107, 1120, 1131, 1136, 1155, 1179, 1182, 1182, 1194, 1239, 1248, 1255, 1270, 1285, 1293, 1316, 1344, 1357, 1376, 1391, 1409, 1432, 1437, 1472, 1481, 1484, 1508, 1523, 1546, 1584, 1633, 1636, 1658, 1663, 1693, 1796, 2989, 3172, 3175, 3177, 3187, 3193, 3194, 3196, 3206, 3212, 3223, 3658, 3700, 3778
Zero-point energy: 7.987 eV
Entropy at 298.15 K (vibrations below 60 cm^-1 counted as 60): 583.2 J/(mol K)
Rotational constants (GHz): 0.498, 0.107, 0.095